Calculated electron affinities of radicals (isolated molecules, 298.15 K, ±2 kJ/mol)

radical: anion; electron affinity (kJ/mol)
C=C(C)[N]C(=O)O: C=C(C)[N-]C(=O)O; 250
C=C(C)NC([O])=O: C=C(C)NC(=O)[O-]; 350
O=C[C]1CCN(Cc2ccccc2)C(=O)C1: O=C[C-]1CCN(Cc2ccccc2)C(=O)C1; 197
O=CC1[CH]C(=O)N(Cc2ccccc2)CC1: O=CC1[CH-]C(=O)N(Cc2ccccc2)CC1; 199
[NH]c1ccc(COCOCCF)cc1: [NH-]c1ccc(COCOCCF)cc1; 191